Enthalpies of isomers (computed, gas phase, 298.15 K)

**C4H9ClO3Si (±0.018 eV)**

isomer,enthalpy above the lowest of these (eV)
O=C(O)C[SiH2]OCCCl,0.000
CC(=O)OCO[SiH2]CCl,0.278

**C6H13BrN2 (±0.008 eV)**

isomer,enthalpy above the lowest of these (eV)
CN(C)CN(C)/C=C/Br,0.000
CN(C)CN(C)/C=C\Br,0.121

**C7H8NO4P (±0.02 eV)**

isomer,enthalpy above the lowest of these (eV)
O=P(O)(O)O/C=C\c1ccncc1,0.000
COP(=O)(OC)c1ccc(C#N)o1,2.043

**C9H13NS (±0.02 eV)**

isomer,enthalpy above the lowest of these (eV)
N#C[C@H]1CCC[C@@H]2SCC[C@H]12,0.000
CSCCc1cccc(N)c1,0.089
CSCCCc1ccncc1,0.380
NCc1ccc(C2CCC2)s1,1.230
C=C[C@H](CC#N)S/C=C\CC,1.678

**C7H11F3N2O (±0.01 eV)**

isomer,enthalpy above the lowest of these (eV)
NC(=O)[C@H]1CC[C@@H](C(F)(F)F)NC1,0.000
NC(=O)[C@H]1CC[C@H](C(F)(F)F)NC1,0.075

**C9H13NOSi (±0.01 eV)**

isomer,enthalpy above the lowest of these (eV)
C=C[C@H](N/C=C/[SiH3])c1ccco1,0.000
C=C[C@H](N/C=C\[SiH3])c1ccco1,0.072

**C15H18N2O4 (±0.013 eV)**

isomer,enthalpy above the lowest of these (eV)
CC(=O)N[C@H](CCO[C@@H](O)c1cocn1)c1ccccc1,0.000
CC(=O)N[C@H](CCO[C@H](O)c1cocn1)c1ccccc1,0.151

**C7H14N2O3S (±0.01 eV)**

isomer,enthalpy above the lowest of these (eV)
NC(=O)[C@@H]1CC[C@@H](S(N)(=O)=O)CC1,0.000
NC(=O)[C@@H]1CC[C@H](S(N)(=O)=O)CC1,0.063